**Conformers (computed, isolated molecules, atoms numbered as in the SMILES, hydrogens last, ±0.004 eV)**

CC(=O)N[C@@H]1C(=O)NC(=O)[C@H]1c1ccc(Cl)cc1

conformer	shape	ΔE (eV)
1	C1-C2-N4-C5 -171°; C2-N4-C5-C6 51°; C9-C11-C12-C13 35°	0.000
2	C1-C2-N4-C5 -169°; C2-N4-C5-C6 51°; C9-C11-C12-C13 35°	0.000
3	C1-C2-N4-C5 170°; C2-N4-C5-C6 -178°; C9-C11-C12-C13 43°	0.058
4	C1-C2-N4-C5 169°; C2-N4-C5-C6 -176°; C9-C11-C12-C13 -136°	0.059
5	C1-C2-N4-C5 167°; C2-N4-C5-C6 -146°; C9-C11-C12-C13 -135°	0.079

CC(=O)N[C@@H]1C(=O)NC(=O)[C@H]1c1ccc(F)cc1

conformer	shape	ΔE (eV)
1	C1-C2-N4-C5 -174°; C2-N4-C5-C6 52°; C9-C11-C12-C13 -147°	0.000
2	C1-C2-N4-C5 -175°; C2-N4-C5-C6 52°; C9-C11-C12-C13 37°	0.005
3	C1-C2-N4-C5 171°; C2-N4-C5-C6 -178°; C9-C11-C12-C13 43°	0.054
4	C1-C2-N4-C5 169°; C2-N4-C5-C6 -177°; C9-C11-C12-C13 -139°	0.057
5	C1-C2-N4-C5 167°; C2-N4-C5-C6 -148°; C9-C11-C12-C13 47°	0.074

CC(=O)N[C@@H]1C(=O)NC(=O)[C@H]1c1ccccc1

conformer	shape	ΔE (eV)
1	C1-C2-N4-C5 -171°; C2-N4-C5-C6 51°; C9-C11-C12-C13 47°	0.000
2	C1-C2-N4-C5 -171°; C2-N4-C5-C6 51°; C9-C11-C12-C13 -146°	0.001
3	C1-C2-N4-C5 -175°; C2-N4-C5-C6 52°; C9-C11-C12-C13 -144°	0.005
4	C1-C2-N4-C5 170°; C2-N4-C5-C6 -178°; C9-C11-C12-C13 -141°	0.069
5	C1-C2-N4-C5 170°; C2-N4-C5-C6 -175°; C9-C11-C12-C13 -132°	0.075

CC(=O)O[C@@H]1C(=O)NC(=O)[C@@H]1B(O)O

conformer	shape	ΔE (eV)
1	C1-C2-O4-C5 178°; C2-O4-C5-C6 59°; C9-C11-B12-O13 -159°; C11-B12-O13-H21 -176°; C11-B12-O14-H22 -5°; hydrogen bond O14-H···O10 1.95 Å	0.000
2	C1-C2-O4-C5 175°; C2-O4-C5-C6 -147°; C9-C11-B12-O13 -167°; C11-B12-O13-H21 3°; C11-B12-O14-H22 0°; hydrogen bond O13-H···O3 1.99 Å; hydrogen bond O14-H···O10 1.97 Å	0.104
3	C1-C2-O4-C5 179°; C2-O4-C5-C6 54°; C9-C11-B12-O13 -158°; C11-B12-O13-H21 4°; C11-B12-O14-H22 -5°; hydrogen bond O14-H···O10 1.98 Å	0.109

CC(=O)O[C@@H]1C(=O)NC(=O)[C@H]1B(O)O

conformer	shape	ΔE (eV)
1	C1-C2-O4-C5 -177°; C2-O4-C5-C6 52°; C9-C11-B12-O13 147°; C11-B12-O13-H21 179°; C11-B12-O14-H22 6°; hydrogen bond O14-H···O10 2.02 Å	0.000
2	C1-C2-O4-C5 177°; C2-O4-C5-C6 -171°; C9-C11-B12-O13 136°; C11-B12-O13-H21 179°; C11-B12-O14-H22 7°; hydrogen bond O14-H···O10 2.14 Å	0.103
3	C1-C2-O4-C5 -176°; C2-O4-C5-C6 52°; C9-C11-B12-O13 157°; C11-B12-O13-H21 1°; C11-B12-O14-H22 3°; hydrogen bond O14-H···O10 2.01 Å	0.143

CC(=O)O[C@@H]1C(=O)NC(=O)[C@@H]1Br

conformer	shape	ΔE (eV)
1	C1-C2-O4-C5 -178°; C2-O4-C5-C6 -170°	0.000
2	C1-C2-O4-C5 -177°; C2-O4-C5-C6 -169°	0.001
3	C1-C2-O4-C5 179°; C2-O4-C5-C6 51°	0.067